## Conformers (calculated, isolated molecules, atoms numbered as in the SMILES, hydrogens last, ±0.1 kcal/mol)

### O=C(COc1ccccc1)/N=C/CCO

conformer	shape	relative energy (kcal/mol)
1	O1-C2-C3-O4 155°; C2-C3-O4-C5 -65°; C3-O4-C5-C6 -11°; O1-C2-N11-C12 -65°; N11-C12-C13-C14 5°; hydrogen bond O15-H···N11 2.25 Å	0.00
2	O1-C2-C3-O4 173°; C2-C3-O4-C5 -73°; C3-O4-C5-C6 179°; O1-C2-N11-C12 45°; N11-C12-C13-C14 -7°; hydrogen bond O15-H···N11 2.23 Å	1.98
3	O1-C2-C3-O4 7°; C2-C3-O4-C5 -180°; C3-O4-C5-C6 1°; O1-C2-N11-C12 -36°; N11-C12-C13-C14 -6°; hydrogen bond O15-H···N11 2.19 Å	2.99
4	O1-C2-C3-O4 11°; C2-C3-O4-C5 73°; C3-O4-C5-C6 179°; O1-C2-N11-C12 -52°; N11-C12-C13-C14 102°	4.88

### OCCc1nccnc1NC[C@H]1CCC[C@H]2CC[C@H]21

conformer	shape	relative energy (kcal/mol)
1	H20-O1-C2-C3 -66°; O1-C2-C3-C4 -175°; C2-C3-C4-N5 -99°; N8-C9-N10-C11 -15°; C9-N10-C11-C12 -71°	0.00
2	H20-O1-C2-C3 66°; O1-C2-C3-C4 -64°; C2-C3-C4-N5 6°; N8-C9-N10-C11 -8°; C9-N10-C11-C12 -101°; hydrogen bond O1-H···N5 2.11 Å	0.81
3	H20-O1-C2-C3 69°; O1-C2-C3-C4 179°; C2-C3-C4-N5 -97°; N8-C9-N10-C11 -17°; C9-N10-C11-C12 -70°	0.98
4	H20-O1-C2-C3 171°; O1-C2-C3-C4 -70°; C2-C3-C4-N5 -94°; N8-C9-N10-C11 10°; C9-N10-C11-C12 -178°; hydrogen bond N10-H···O1 2.06 Å	1.14
5	H20-O1-C2-C3 66°; O1-C2-C3-C4 -64°; C2-C3-C4-N5 5°; N8-C9-N10-C11 -13°; C9-N10-C11-C12 -75°; hydrogen bond O1-H···N5 2.12 Å	1.88

### N#CCCCCN[N+](=O)[O-]

conformer	shape	relative energy (kcal/mol)
1	C2-C3-C4-C5 -76°; C3-C4-C5-C6 62°; C4-C5-C6-N7 50°; C5-C6-N7-N8 58°; C6-N7-N8-O9 -160°	0.00
2	C2-C3-C4-C5 63°; C3-C4-C5-C6 -176°; C4-C5-C6-N7 -57°; C5-C6-N7-N8 -61°; C6-N7-N8-O9 -28°	0.89
3	C2-C3-C4-C5 52°; C3-C4-C5-C6 58°; C4-C5-C6-N7 175°; C5-C6-N7-N8 -65°; C6-N7-N8-O9 156°	1.02
4	C2-C3-C4-C5 61°; C3-C4-C5-C6 178°; C4-C5-C6-N7 63°; C5-C6-N7-N8 -82°; C6-N7-N8-O9 -28°	1.05
5	C2-C3-C4-C5 -60°; C3-C4-C5-C6 179°; C4-C5-C6-N7 65°; C5-C6-N7-N8 -81°; C6-N7-N8-O9 154°	1.14

### F[C@H]1CCC[C@H](S)CNC1

conformer	shape	relative energy (kcal/mol)
1	C5-C6-S7-H19 -85°	0.00
2	C5-C6-S7-H19 -59°	0.81
3	C5-C6-S7-H19 82°	1.18
4	C5-C6-S7-H19 71°	1.39
5	C5-C6-S7-H19 -69°	1.50

### F[C@H]1CCC[C@@H](S)CNC1

conformer	shape	relative energy (kcal/mol)
1	C5-C6-S7-H19 178°	0.00
2	C5-C6-S7-H19 -175°	0.58
3	C5-C6-S7-H19 58°	0.88
4	C5-C6-S7-H19 69°	0.90
5	C5-C6-S7-H19 -56°	0.99

### CP(C)(=O)[C@H]1C[C@H](c2ccccc2)CO1

conformer	shape	relative energy (kcal/mol)
1	C1-P2-C5-C6 -69°; C6-C7-C8-C9 -85°	0.00
2	C1-P2-C5-C6 -173°; C6-C7-C8-C9 124°	0.11
3	C1-P2-C5-C6 -173°; C6-C7-C8-C9 -83°	0.29
4	C1-P2-C5-C6 -172°; C6-C7-C8-C9 -87°	0.30
5	C1-P2-C5-C6 -173°; C6-C7-C8-C9 -154°	0.98